Isomers (calculated, gas phase, 298.15 K)

**C9H20BNO4S (±0.011 eV)**

{"isomer": "CS(=O)(=O)CC[C@@H]1C[C@H](B(O)O)CCCN1", "enthalpy_above_the_lowest_of_these_ev": 0.000}
{"isomer": "CS(=O)(=O)CC[C@@H]1C[C@@H](B(O)O)CCCN1", "enthalpy_above_the_lowest_of_these_ev": 0.013}

**C5H12BNO3 (±0.02 eV)**

{"isomer": "C[C@@H]1CCN[C@H](B(O)O)O1", "enthalpy_above_the_lowest_of_these_ev": 0.000}
{"isomer": "ONC1(B(O)O)CCCC1", "enthalpy_above_the_lowest_of_these_ev": 1.254}
{"isomer": "OCCOB(O)C1CNC1", "enthalpy_above_the_lowest_of_these_ev": 1.513}

**C7H11F2N (±0.009 eV)**

{"isomer": "N[C@@H]1C=CCC[C@H]1C(F)F", "enthalpy_above_the_lowest_of_these_ev": 0.000}
{"isomer": "N[C@@H]1C=CCC[C@@H]1C(F)F", "enthalpy_above_the_lowest_of_these_ev": 0.033}

**C18H14 (±0.012 eV)**

{"isomer": "C(=C\\c1cccc2ccccc12)/c1ccccc1", "enthalpy_above_the_lowest_of_these_ev": 0.000}
{"isomer": "C(=C/c1cccc2ccccc12)/c1ccccc1", "enthalpy_above_the_lowest_of_these_ev": 0.083}

**C7H17N2O2PS (±0.01 eV)**

{"isomer": "CP(C)[C@@H]1CC[C@@H](S(N)(=O)=O)NC1", "enthalpy_above_the_lowest_of_these_ev": 0.000}
{"isomer": "CP(C)[C@@H]1CC[C@H](S(N)(=O)=O)NC1", "enthalpy_above_the_lowest_of_these_ev": 0.073}

**C12H11F3O (±0.03 eV)**

{"isomer": "CC#CC[C@@H](O)c1ccc(C(F)(F)F)cc1", "enthalpy_above_the_lowest_of_these_ev": 0.000}
{"isomer": "C/C(=C/[C@@H]1CO1)c1ccc(C(F)(F)F)cc1", "enthalpy_above_the_lowest_of_these_ev": 0.088}

**C15H25N3O2S (±0.04 eV)**

{"isomer": "CNCC(=O)N[C@@H]1CCCC[C@H](Sc2cc[nH]c2OC)C1", "enthalpy_above_the_lowest_of_these_ev": 0.000}
{"isomer": "CO[C@@H]1SC[C@@H](CC(=O)c2cnc[nH]2)[C@@H](C(C)(C)C)N1C", "enthalpy_above_the_lowest_of_these_ev": 0.184}

**C10H23N3O4S (±0.012 eV)**

{"isomer": "CC(C)(C)[C@@H](O)CCO[C@@H]1CN[C@H](S(N)(=O)=O)N1", "enthalpy_above_the_lowest_of_these_ev": 0.000}
{"isomer": "CC(C)(C)[C@@H](O)CCO[C@H]1CN[C@@H](S(N)(=O)=O)N1", "enthalpy_above_the_lowest_of_these_ev": 0.089}
{"isomer": "CC(C)(C)[C@@H](O)CCO[C@@H]1CN[C@@H](S(N)(=O)=O)N1", "enthalpy_above_the_lowest_of_these_ev": 0.130}
{"isomer": "CC(C)(C)[C@@H](O)CCO[C@H]1CN[C@H](S(N)(=O)=O)N1", "enthalpy_above_the_lowest_of_these_ev": 0.134}